Geometry, calculated (isolated molecules, Å, at the energy minimum)

38
C10H23NO2SSi
C -1.1759 0.4340 1.1520
O 1.6815 0.5086 -2.3043
C 0.1935 2.0495 -0.0842
H 1.0863 -3.0086 -1.1128
H -0.2094 1.9735 -1.0944
H 1.1698 -1.9362 -2.5060
H -2.0698 0.6617 3.0829
Si -0.7346 -1.3335 -1.0201
S 2.2690 0.4473 -0.9923
C -2.0048 -2.4389 -0.1882
H -0.0610 -3.2064 -2.4405
C -1.2960 0.0445 2.6220
H -0.2024 0.2665 4.3383
C 1.0265 0.8090 0.2181
H -2.8353 -1.8914 0.2575
H -0.5443 2.3512 1.9128
H -2.3037 0.4434 -1.7887
C 0.4881 -2.4702 -1.8492
H 0.6240 -0.4423 3.1428
H -2.1305 0.1836 0.6846
H 2.8953 2.7244 -1.1160
C -0.9074 1.9425 0.9693
H 0.4231 -1.0766 1.0803
H -2.4235 -3.1247 -0.9273
H -1.8075 2.4856 0.6849
H 1.5829 0.9577 1.1483
H -2.1561 -0.8493 -2.9750
H 4.1927 1.5864 -1.5667
H -1.5443 -3.0467 0.5935
C -0.0100 -0.3156 0.4232
H 3.7999 1.8320 0.1561
C -1.5960 -0.2382 -2.2646
H 0.7606 2.9766 -0.0071
N -0.0438 0.2913 3.3407
H -1.6301 -0.9971 2.6893
H -0.8683 0.3493 -2.8236
C 3.3998 1.7995 -0.8534
O 2.9618 -0.7427 -0.5821
SMILES: C[Si](C)(C)[C@@H]1[C@@H](CN)CC[C@@H]1S(C)(=O)=O